## Computed tautomeric equilibria (gas phase, 298.15 K, ±1.5 kJ/mol)

tautomer A: tautomer B, ΔH (A to B) (kJ/mol), ΔG (A to B) (kJ/mol)
- N=C(O)CN=CCC1CC1: NC(=O)CN=CCC1CC1, -52, -53
- NC(O)=CN=CCC1CC1: NC(=O)CN=CCC1CC1, -67, -68
- N=C(O)CN=CCN: NCC=NCC(N)=O, -51, -53
- NCC=NC=C(N)O: NCC=NCC(N)=O, -66, -69
- NCNC=CC=O: NCN=CCC=O, 39, 36
- NCNC=C[N+](=O)[O-]: NCN=CC[N+](=O)[O-], 26, 23
- NCNC=C=[N+]([O-])O: NCN=CC[N+](=O)[O-], -158, -158
- NCN=CC=[N+]([O-])O: NCN=CC[N+](=O)[O-], -15, -20
- O=C(O)C=CNCCc1ccccc1: O=C(O)CC=NCCc1ccccc1, 17, 18
- OC(O)=CC=NCCc1ccccc1: O=C(O)CC=NCCc1ccccc1, -39, -39
- O=C(O)C=CNCF: O=C(O)CC=NCF, 33, 32
- OC(O)=CC=NCF: O=C(O)CC=NCF, -33, -35